Enthalpies of homolysis (calculated, gas phase, 298.15 K, some bonds left out, from a machine-learned potential, ±0.02 eV)

**CN(C)c1cc(C(C)(C)C)on1**

bond,radicals formed,enthalpy of homolysis (eV)
C-H,CN(C)c1[c]c(C(C)(C)C)on1 + [H],5.201
C-C,CN(C)c1c[c]on1 + C[C](C)C,4.699
C-H,[CH2]C(C)(C)c1cc(N(C)C)no1 + [H],4.465
C-N,C[N]C + CC(C)(C)c1c[c]no1,4.427
C-H,[CH2]N(C)c1cc(C(C)(C)C)on1 + [H],3.981
C-C,C[C](C)c1cc(N(C)C)no1 + [CH3],3.271
C-N,[CH3] + C[N]c1cc(C(C)(C)C)on1,3.234

**COC(=O)C1CCCCC1=O**

bond,radicals formed,enthalpy of homolysis (eV)
C-O,C[O] + O=[C]C1CCCCC1=O,4.345
C-H,[CH2]OC(=O)C1CCCCC1=O + [H],4.325
C-H,COC(=O)C1C[CH]CCC1=O + [H],4.311
C-H,COC(=O)C1[CH]CCCC1=O + [H],4.301
C-H,COC(=O)C1CC[CH]CC1=O + [H],4.293
C-H,COC(=O)C1CCC[CH]C1=O + [H],3.988
C-H,COC(=O)[C]1CCCCC1=O + [H],3.986
C-O,[CH3] + [O]C(=O)C1CCCCC1=O,3.849
C-C,CO[C]=O + O=C1[CH]CCCC1,3.623

**CC(=O)Oc1c(O)cccc1N(C)C**

bond,radicals formed,enthalpy of homolysis (eV)
C-H,CC(=O)Oc1c(O)[c]ccc1N(C)C + [H],5.004
C-H,CC(=O)Oc1c(N(C)C)[c]ccc1O + [H],4.913
C-O,CC(=O)Oc1[c]cccc1N(C)C + [OH],4.910
C-H,CC(=O)Oc1c(O)c[c]cc1N(C)C + [H],4.886
C-O,CC([O])=O + CN(C)c1[c]c(O)ccc1,4.281
C-H,[CH2]C(=O)Oc1c(O)cccc1N(C)C + [H],4.278
C-N,CC(=O)Oc1[c]cccc1O + C[N]C,4.097
C-C,[CH3] + CN(C)c1cccc(O)c1O[C]=O,4.020
C-H,[CH2]N(C)c1cccc(O)c1OC(C)=O + [H],3.959
O-H,CC(=O)Oc1c([O])cccc1N(C)C + [H],3.810
C-N,C[N]c1cccc(O)c1OC(C)=O + [CH3],2.974
C-O,C[C]=O + CN(C)c1cccc(O)c1[O],2.696

**CC1CN([N+](=O)[O-])CCO1**

bond,radicals formed,enthalpy of homolysis (eV)
C-H,[CH2]C1CN([N+](=O)[O-])CCO1 + [H],4.475
C-H,CC1CN([N+](=O)[O-])C[CH]O1 + [H],4.281
C-H,C[C]1CN([N+](=O)[O-])CCO1 + [H],4.175
C-H,CC1[CH]N([N+](=O)[O-])CCO1 + [H],4.099
C-H,CC1CN([N+](=O)[O-])[CH]CO1 + [H],4.092
C-C,[CH3] + O=[N+]([O-])N1C[CH]OCC1,3.918
N-N,CC1C[N]CCO1 + O=[N+][O-],2.074

**COCC=Cc1cccc(C(=O)OC)c1**

bond,radicals formed,enthalpy of homolysis (eV)
C-C,[CH]=CCOC + COC(=O)c1c[c]ccc1,5.078
C-H,COCC=Cc1cc[c]c(C(=O)OC)c1 + [H],4.946
C-H,COCC=Cc1c[c]cc(C(=O)OC)c1 + [H],4.895
C-H,COCC=Cc1[c]c(C(=O)OC)ccc1 + [H],4.890
C-H,COCC=Cc1[c]ccc(C(=O)OC)c1 + [H],4.870
C-H,COC[C]=Cc1cccc(C(=O)OC)c1 + [H],4.735
C-C,COCC=Cc1c[c]ccc1 + CO[C]=O,4.672
C-H,COCC=[C]c1cccc(C(=O)OC)c1 + [H],4.521
C-O,COCC=Cc1cccc([C]=O)c1 + C[O],4.352
C-H,[CH2]OC(=O)c1cccc(C=CCOC)c1 + [H],4.296
C-C,[CH2]OC + [CH]=Cc1cccc(C(=O)OC)c1,4.217
C-H,[CH2]OCC=Cc1cccc(C(=O)OC)c1 + [H],4.178
C-O,COCC=Cc1cccc(C([O])=O)c1 + [CH3],3.779
C-O,[CH3] + COC(=O)c1cccc(C=CC[O])c1,3.617
C-H,CO[CH]C=Cc1cccc(C(=O)OC)c1 + [H],3.305
C-O,C[O] + [CH2]C=Cc1cccc(C(=O)OC)c1,2.863

**COC(CC(C)C)=NCB(O)O**

bond,radicals formed,enthalpy of homolysis (eV)
B-O,COC(CC(C)C)=NC[B]O + [OH],6.536
O-H,COC(CC(C)C)=NCB([O])O + [H],5.002
C-H,[CH2]C(C)CC(=NCB(O)O)OC + [H],4.418
C-H,[CH2]OC(CC(C)C)=NCB(O)O + [H],4.303
C-H,COC(C[C](C)C)=NCB(O)O + [H],4.207
C-O,C[O] + CC(C)C[C]=NCB(O)O,4.194
C-C,CO[C]=NCB(O)O + [CH2]C(C)C,4.160
C-B,[CH2]N=C(CC(C)C)OC + O[B]O,4.111
C-H,COC([CH]C(C)C)=NCB(O)O + [H],4.010
C-C,C[CH]CC(=NCB(O)O)OC + [CH3],3.865
C-H,COC(CC(C)C)=N[CH]B(O)O + [H],3.649
C-C,[CH2]C(=NCB(O)O)OC + C[CH]C,3.540
C-N,COC(=[N])CC(C)C + [CH2]B(O)O,3.347
C-O,[CH3] + CC(C)CC([O])=NCB(O)O,2.956

**CS(=O)(=O)C(N)C(=O)O**

bond,radicals formed,enthalpy of homolysis (eV)
O-H,CS(=O)(=O)C(N)C([O])=O + [H],4.856
C-O,CS(=O)(=O)C(N)[C]=O + [OH],4.789
C-H,[CH2]S(=O)(=O)C(N)C(=O)O + [H],4.525
N-H,CS(=O)(=O)C([NH])C(=O)O + [H],4.474
C-N,CS(=O)(=O)[CH]C(=O)O + [NH2],3.777
C-H,CS(=O)(=O)[C](N)C(=O)O + [H],3.472
C-C,CS(=O)(=O)[CH]N + O=[C]O,3.449
C-S,[CH3] + NC(C(=O)O)[S](=O)=O,3.161
C-S,C[S](=O)=O + N[CH]C(=O)O,2.166

**C#CCOC(=O)C(N)C=C**

bond,radicals formed,enthalpy of homolysis (eV)
C-H,[C]#CCOC(=O)C(N)C=C + [H],5.806
C-C,[C]#C + [CH2]OC(=O)C(N)C=C,5.282
C-H,[CH]=CC(N)C(=O)OCC#C + [H],4.861
C-H,C#CCOC(=O)C(N)[C]=C + [H],4.769
N-H,C#CCOC(=O)C([NH])C=C + [H],4.437
C-O,C#CC[O] + C=CC(N)[C]=O,4.307
C-H,C#C[CH]OC(=O)C(N)C=C + [H],3.831
C-C,C#CCOC(=O)[CH]N + [CH]=C,3.503
C-C,C#CCO[C]=O + C=C[CH]N,3.095
C-H,C#CCOC(=O)[C](N)C=C + [H],3.024
C-N,C#CCOC(=O)[CH]C=C + [NH2],2.929